## Bond lengths and angles of C=C[C@H](O)N/C=C/C(=O)O (computed, isolated molecules, atoms numbered as in the SMILES, hydrogens last)

bond: length (Å)
C1=C2: 1.329
C2-C3: 1.497
C3-O4: 1.410
C3-N5: 1.444
N5-C6: 1.363
C6=C7: 1.350
C7-C8: 1.455
C8=O9: 1.209
C8-O10: 1.359

angle: value (degrees)
C1-C2-C3: 124.0
C2-C3-O4: 109.2
C2-C3-N5: 109.0
O4-C3-N5: 112.8
C3-N5-C6: 121.4
N5-C6-C7: 126.4
C6-C7-C8: 121.8
C7-C8-O9: 124.6
C7-C8-O10: 114.0
O9-C8-O10: 121.4